**Binding of pairs of molecules (calculated, isolated molecules, best geometry found, against the relaxed molecules far apart, ±0.4 kJ/mol)**

pair: energy gained on contact (kJ/mol)
O/N=C(/Br)CS with formaldehyde (C=O): 37
S=C=NCCl with tetrahydrofuran (C1CCOC1): 30
NC[C@@H]1N[C@@H]1Cl with dimethyl sulfide (CSC): 21
C/C=C/CCO with c1cnc[nH]1: 34
O[C@@H](Cl)CCCl with hydrogen bromide (Br): 15
CCCC(N)=O with OC=O: 68
N#CCCCCl with chloroform (ClC(Cl)Cl): 23
O=COCBr with benzonitrile (N#Cc1ccccc1): 19
hydrosulfide ([SH-]) with benzene (c1ccccc1): 31
CC(=O)C#N with benzonitrile (N#Cc1ccccc1): 28
C[C@@H](Cl)[S@@](C)=O with pyridine (c1ccncc1): 23
C/N=C/CS with formaldehyde (C=O): 16

14
O/N=C(/Br)CS and C=O, energy gained on contact 37 kJ/mol
O 0.0625 0.8218 0.6162
N -0.2178 -0.3929 -0.0126
C 0.8402 -1.0882 -0.1467
Br 0.6267 -2.7290 -1.0442
C 2.2122 -0.7051 0.2930
S 3.0356 0.3515 -0.9359
H -0.8229 1.2228 0.6611
H 2.8369 -1.5865 0.3996
H 2.1518 -0.1801 1.2424
H 2.1850 1.3751 -0.7999
C -3.2375 0.7108 -0.0792
O -2.6101 1.5711 0.4986
H -2.7435 -0.1903 -0.4592
H -4.3189 0.8188 -0.2331

20
S=C=NCCl and C1CCOC1, energy gained on contact 30 kJ/mol
S 2.5232 -1.0374 1.4721
C 1.8345 0.3316 1.8245
N 1.4128 1.4082 2.1312
C 0.1839 2.1120 2.1953
Cl -1.0310 1.2284 3.1640
H 0.3355 3.0686 2.6784
H -0.2254 2.2121 1.1957
C 0.2722 -1.2236 -1.7929
C -1.1605 -1.4435 -1.3156
C -1.1813 -0.5978 -0.0553
O -0.3572 0.5377 -0.3417
C 0.4913 0.2463 -1.4608
H 0.4181 -1.4366 -2.8494
H 0.9574 -1.8420 -1.2134
H -1.8710 -1.0535 -2.0450
H -1.3962 -2.4874 -1.1216
H -2.1694 -0.2349 0.2200
H -0.7593 -1.1474 0.7910
H 0.2001 0.8928 -2.2915
H 1.5223 0.4663 -1.1850

22
NC[C@@H]1N[C@@H]1Cl and CSC, energy gained on contact 21 kJ/mol
N -1.1544 2.1418 -0.1367
C -1.5174 0.9696 0.6545
C -0.7659 0.8304 1.9531
N 0.6820 0.5147 1.9270
C -0.2461 -0.4667 2.4314
Cl -0.5450 -1.9443 1.5118
H -1.3661 2.9903 0.3723
H -0.1535 2.1448 -0.2962
H -1.3504 0.0842 0.0453
H -2.5870 1.0156 0.8630
H -1.0227 1.5594 2.7142
H 0.9519 0.2831 0.9706
H -0.1787 -0.7021 3.4820
C -0.0971 -0.4499 -2.3340
S 1.4474 0.0264 -1.5430
C 2.1670 -1.6086 -1.3257
H 0.0903 -0.8487 -3.3286
H -0.7126 0.4443 -2.4071
H -0.6155 -1.1930 -1.7297
H 3.1252 -1.4806 -0.8283
H 1.5210 -2.2267 -0.7049
H 2.3272 -2.0840 -2.2910